Enthalpies of isomers (calculated, isolated molecules, 298.15 K)

C8H15NO2Si (±0.01 eV)

isomer,enthalpy above the lowest of these (eV)
C[Si](C)(C)[C@@H]1NC(=O)[C@@H]1[C@H]1CO1,0.058
C[Si](C)(C)[C@@H]1NC(=O)[C@@H]1[C@@H]1CO1,0.042
C[Si](C)(C)[C@@H]1NC(=O)[C@H]1[C@@H]1CO1,0.016
C[Si](C)(C)[C@@H]1NC(=O)[C@H]1[C@H]1CO1,0.000

C11H12N2O3 (±0.03 eV)

isomer,enthalpy above the lowest of these (eV)
N#CC[C@@H](CO)Cc1ccc([N+](=O)[O-])cc1,4.035
CC(=O)N/C(O)=C\C(=O)Cc1ccncc1,0.645
CC(=O)CC(=O)Nc1cccc(C(N)=O)c1,0.000